Reaction enthalpies from bond strengths, calculated (isolated molecules, 298.15 K, bond dissociation enthalpies in kcal/mol, machine-learned potential, ±0.5 kcal/mol)

Nc1ccc(-c2ccon2)cc1 + water, O -> Nc1ccc(O)cc1 + c1cnoc1
Broken: C-C in Nc1ccc(-c2ccon2)cc1 125.1, O-H in water, O 118.6
Formed: C-O in Nc1ccc(O)cc1 110.5, C-H in c1cnoc1 117.2
ΔH = 243.7 - 227.7 = 16.0 kcal/mol

Nc1ccon1 + chlorine, ClCl -> Nc1nocc1Cl + hydrogen chloride, Cl
Broken: C-H in Nc1ccon1 121.3, Cl-Cl in chlorine, ClCl 57.8
Formed: C-Cl in Nc1nocc1Cl 101.4, H-Cl in hydrogen chloride, Cl 103.0
ΔH = 179.1 - 204.4 = -25.3 kcal/mol